# Bonds broken and formed (calculated, gas phase, 298.15 K, bond dissociation enthalpies in kJ/mol, ±3 kJ/mol)

CC(=O)OCCc1cccc(C2CC2)c1 + O → CC(=O)OC(O)Cc1cccc(C2CC2)c1 + [H][H]; broken C-H in CC(=O)OCCc1cccc(C2CC2)c1 416.0, O-H in O 496.4; formed C-O in CC(=O)OC(O)Cc1cccc(C2CC2)c1 434.1, H-H in [H][H] 435.4; ΔH 912.4 - 869.5 = 42.9 kJ/mol

CC(=O)OCCc1cccc(N)c1 + O → Nc1cccc(CO)c1 + COC(C)=O; broken C-C in CC(=O)OCCc1cccc(N)c1 326.7, O-H in O 496.4; formed C-O in Nc1cccc(CO)c1 341.4, C-H in COC(C)=O 415.7; ΔH 823.1 - 757.1 = 66.0 kJ/mol

CC(=O)OCCc1cccc(O)c1 + ClCl → Cl + CC(=O)OCC(Cl)c1cccc(O)c1; broken H-C in CC(=O)OCCc1cccc(O)c1 372.1, Cl-Cl in ClCl 242.0; formed H-Cl in Cl 431.1, C-Cl in CC(=O)OCC(Cl)c1cccc(O)c1 303.6; ΔH 614.1 - 734.7 = -120.6 kJ/mol

CC(=O)Oc1cccc(CCC(N)=O)c1 + ClCl → Cl + NC(=O)CCc1cccc(OC(=O)CCl)c1; broken H-C in CC(=O)Oc1cccc(CCC(N)=O)c1 412.2, Cl-Cl in ClCl 242.0; formed H-Cl in Cl 431.1, C-Cl in NC(=O)CCc1cccc(OC(=O)CCl)c1 317.1; ΔH 654.2 - 748.2 = -94.0 kJ/mol